**Calculated geometry and vibrations (gas phase, Å, at the energy minimum)**

**C=C[C@@H](Cl)S/C=C\CF, C6H8ClFS**

Frequencies (harmonic, cm-1): 25, 56, 75, 85, 149, 169, 254, 280, 296, 382, 476, 515, 572, 592, 708, 732, 779, 801, 954, 960, 965, 1003, 1006, 1053, 1089, 1092, 1222, 1228, 1266, 1280, 1321, 1356, 1420, 1445, 1511, 1669, 1690, 3050, 3099, 3101, 3160, 3171, 3171, 3189, 3259
Zero-point energy: 79.6 kcal/mol
Entropy at 298.15 K (vibrations below 60 cm^-1 counted as 60): 434.0 J/(mol K)
Rotational constants (GHz): 2.194, 0.544, 0.498

17
C=C[C@@H](Cl)S/C=C\CF C6H8ClFS
C 2.7698 0.4609 -0.2608
C 1.6835 0.6626 -1.0004
C 0.9190 -0.3748 -1.7594
Cl 1.6887 -1.9876 -1.6957
S -0.8154 -0.4384 -1.2434
C -0.5983 -0.7617 0.4641
C -1.4626 -0.3811 1.4081
C -2.6884 0.4261 1.1676
F -2.8003 1.3945 2.1583
H 3.2335 1.2861 0.2581
H 3.2158 -0.5175 -0.1621
H 1.2494 1.6525 -1.0793
H 0.8641 -0.1145 -2.8146
H 0.2657 -1.3655 0.7092
H -1.2848 -0.6863 2.4314
H -2.6504 0.9312 0.2022
H -3.5894 -0.1865 1.2168

**Fc1cccc(OCCl)c1, C7H6ClFO**

Frequencies (harmonic, cm-1): 48, 88, 199, 238, 249, 338, 428, 464, 497, 522, 575, 613, 692, 717, 737, 787, 858, 891, 955, 987, 1019, 1030, 1089, 1112, 1163, 1192, 1285, 1291, 1315, 1348, 1377, 1484, 1513, 1531, 1649, 1664, 3089, 3188, 3200, 3218, 3227, 3234
Zero-point energy: 73.1 kcal/mol
Entropy at 298.15 K (vibrations below 60 cm^-1 counted as 60): 387.4 J/(mol K)
Rotational constants (GHz): 1.976, 0.715, 0.555

16
Fc1cccc(OCCl)c1 C7H6ClFO
F -0.7467 -2.7655 -0.9491
C -0.1105 -1.7795 -0.2974
C 0.9340 -2.0991 0.5442
C 1.5667 -1.0543 1.2144
C 1.1606 0.2578 1.0357
C 0.1050 0.5372 0.1713
O -0.2145 1.8657 0.0483
C -1.1371 2.2324 -0.9119
Cl -2.8309 1.9176 -0.4065
C -0.5535 -0.4821 -0.5058
H 1.2328 -3.1282 0.6690
H 2.3889 -1.2700 1.8808
H 1.6467 1.0750 1.5465
H -1.0518 3.3034 -1.0389
H -0.9887 1.7032 -1.8502
H -1.4010 -0.3137 -1.1504

**C[C@@]1(C[C@@H](/C=N/O)[C@H](c2ncno2)[N+](=O)[O-])CCOC1, C11H16N4O5**

Frequencies (harmonic, cm-1): 25, 34, 42, 44, 53, 72, 79, 111, 120, 159, 167, 192, 220, 228, 244, 262, 306, 319, 332, 358, 385, 393, 410, 449, 476, 570, 596, 636, 651, 680, 685, 730, 792, 811, 832, 883, 889, 916, 923, 931, 944, 951, 961, 967, 974, 988, 995, 1023, 1034, 1038, 1059, 1089, 1118, 1136, 1171, 1187, 1193, 1206, 1224, 1251, 1258, 1275, 1277, 1278, 1294, 1301, 1333, 1338, 1362, 1373, 1387, 1396, 1410, 1414, 1424, 1437, 1487, 1504, 1508, 1510, 1513, 1519, 1535, 1619, 1630, 1698, 2988, 3023, 3024, 3029, 3065, 3070, 3095, 3098, 3103, 3107, 3112, 3122, 3156, 3164, 3276, 3840
Zero-point energy: 179.9 kcal/mol
Entropy at 298.15 K (vibrations below 60 cm^-1 counted as 60): 599.1 J/(mol K)
Rotational constants (GHz): 0.505, 0.254, 0.215

36
C[C@@]1(C[C@@H](/C=N/O)[C@H](c2ncno2)[N+](=O)[O-])CCOC1 C11H16N4O5
C -1.6276 0.3207 -3.0712
C -0.6379 -0.1828 -2.0279
C -0.8487 0.6275 -0.7410
C 0.0439 0.2797 0.4681
C 1.3899 0.9434 0.3885
N 1.5864 2.0129 1.0492
O 2.8792 2.5013 0.8407
C -0.6463 0.6932 1.7679
C 0.1388 0.3044 2.9735
N 0.9242 -0.7123 3.1207
C 1.3353 -0.5482 4.4200
N 0.8413 0.4891 5.0323
O 0.0260 1.0724 4.0576
N -1.9926 -0.0012 1.8568
O -2.0074 -1.2106 1.7041
O -2.9646 0.7048 2.0608
C -0.7807 -1.7000 -1.7608
C 0.6602 -2.2379 -1.8021
O 1.5136 -1.0951 -1.8233
C 0.8009 -0.1066 -2.5432
H -2.6529 0.2150 -2.7160
H -1.4584 1.3752 -3.2954
H -1.5308 -0.2434 -3.9987
H -1.8949 0.4823 -0.4598
H -0.7344 1.6933 -0.9585
H 0.2052 -0.7968 0.5240
H 2.1621 0.5001 -0.2309
H 2.9062 3.2760 1.4070
H -0.8734 1.7537 1.8039
H 2.0184 -1.2139 4.9176
H -1.3901 -2.1679 -2.5322
H -1.2601 -1.8909 -0.8014
H 0.8296 -2.8329 -2.7035
H 0.9322 -2.8332 -0.9337
H 1.2813 0.8569 -2.3753
H 0.8263 -0.3282 -3.6175